Bond lengths and angles, calculated (isolated molecules, atoms numbered as in the SMILES, hydrogens last)

**O=C(C[C@H]1CNc2c(O)nnc(O)c2C1)[C@H]1CCSC1**

bond	length (Å)
O1=C2	1.212
C2-C3	1.512
C3-C4	1.523
C4-C5	1.527
C5-N6	1.453
N6-C7	1.368
C7:C8	1.417
C8-O9	1.357
C8:N10	1.299
N10:N11	1.350
N11:C12	1.312
C12-O13	1.352
C12:C14	1.406
C14-C15	1.503
C2-C16	1.518
C16-C17	1.534
C17-C18	1.521
C18-S19	1.824
S19-C20	1.823
C15-C4	1.532
C20-C16	1.523
C14:C7	1.378
C3-H21	1.094
C3-H22	1.096
C4-H23	1.090
C5-H24	1.096
C5-H25	1.089
N6-H26	1.006
O9-H27	0.964
O13-H28	0.965
C15-H29	1.092
C15-H30	1.089
C16-H31	1.093
C17-H32	1.091
C17-H33	1.091
C18-H34	1.089
C18-H35	1.087
C20-H36	1.088
C20-H37	1.087

angle	value (degrees)
O1-C2-C3	122.4
O1-C2-C16	121.5
C3-C2-C16	116.1
C2-C3-C4	113.7
C3-C4-C5	110.9
C3-C4-C15	110.8
C5-C4-C15	109.5
C4-C5-N6	109.4
C5-N6-C7	117.5
N6-C7-C8	120.7
N6-C7-C14	122.8
C8-C7-C14	116.4
C7-C8-O9	116.5
C7-C8-N10	124.7

**O=C(C[C@H]1COCO[C@H]1/C(=N\O)[N+](=O)[O-])c1nnon1**

bond	length (Å)
O1=C2	1.205
C2-C3	1.510
C3-C4	1.518
C4-C5	1.521
C5-O6	1.419
O6-C7	1.390
C7-O8	1.418
O8-C9	1.414
C9-C10	1.516
C10=N11	1.268
N11-O12	1.391
C10-N13	1.474
N13=O14	1.225
N13-O15	1.214
C2-C16	1.492
C16:N17	1.383
N17:N18	1.248
N18:O19	1.415
O19:N20	1.342
C9-C4	1.542
N20:C16	1.300
C3-H21	1.095
C3-H22	1.092
C4-H23	1.091
C5-H24	1.095
C5-H25	1.088
C7-H26	1.095
C7-H27	1.084
C9-H28	1.090
O12-H29	0.962

angle	value (degrees)
O1-C2-C3	124.3
O1-C2-C16	119.7
C3-C2-C16	116.0
C2-C3-C4	112.6
C3-C4-C5	111.8
C3-C4-C9	113.5
C5-C4-C9	110.6
C4-C5-O6	109.1
C5-O6-C7	109.8
O6-C7-O8	112.8
C7-O8-C9	115.9
O8-C9-C10	111.0
O8-C9-C4	111.8
C10-C9-C4	115.7

**O=C(C[C@H]1CSCN1/C=N/O)c1cccnc1**

bond	length (Å)
O1=C2	1.217
C2-C3	1.510
C3-C4	1.542
C4-C5	1.523
C5-S6	1.820
S6-C7	1.821
C7-N8	1.451
N8-C9	1.370
C9=N10	1.280
N10-O11	1.414
C2-C12	1.493
C12:C13	1.395
C13:C14	1.383
C14:C15	1.393
C15:N16	1.334
N16:C17	1.338
N8-C4	1.452
C17:C12	1.395
C3-H18	1.089
C3-H19	1.090
C4-H20	1.091
C5-H21	1.087
C5-H22	1.088
C7-H23	1.088
C7-H24	1.093
C9-H25	1.086
O11-H26	0.959
C13-H27	1.081
C14-H28	1.080
C15-H29	1.082
C17-H30	1.083

angle	value (degrees)
O1-C2-C3	120.5
O1-C2-C12	120.2
C3-C2-C12	119.2
C2-C3-C4	110.7
C3-C4-C5	112.1
C3-C4-N8	112.4
C5-C4-N8	104.2
C4-C5-S6	105.7
C5-S6-C7	93.2
S6-C7-N8	105.3
C7-N8-C9	118.3
C7-N8-C4	112.9
C9-N8-C4	120.3
N8-C9-N10	121.4